Computed enthalpies of isomers (gas phase, 298.15 K):

C10H10BrNO3 (±3 kJ/mol):

{"isomer": "O=CCC[C@H](Br)c1ccc([N+](=O)[O-])cc1", "enthalpy_above_the_lowest_of_these_kj_per_mol": 67}
{"isomer": "COc1ccc(CC(=O)O/N=C\\Br)cc1", "enthalpy_above_the_lowest_of_these_kj_per_mol": 0}

C5H7ClOS (±0.8 kJ/mol):

{"isomer": "CS/C=C\\C(=O)CCl", "enthalpy_above_the_lowest_of_these_kj_per_mol": 13}
{"isomer": "CS/C=C/C(=O)CCl", "enthalpy_above_the_lowest_of_these_kj_per_mol": 0}

C7H15NOSi (±0.8 kJ/mol):

{"isomer": "C=C/C(C[Si](C)(C)C)=N\\O", "enthalpy_above_the_lowest_of_these_kj_per_mol": 12}
{"isomer": "C=C/C(C[Si](C)(C)C)=N/O", "enthalpy_above_the_lowest_of_these_kj_per_mol": 0}

C15H24O2 (±1.1 kJ/mol):

{"isomer": "O=C(OC1CCCCC1)[C@]12CCCC[C@@H]1CC2", "enthalpy_above_the_lowest_of_these_kj_per_mol": 36}
{"isomer": "O=C(OC1CCCCC1)[C@]12CCCC[C@H]1CC2", "enthalpy_above_the_lowest_of_these_kj_per_mol": 0}

C17H22O5S (±1.4 kJ/mol):

{"isomer": "COC(=O)c1ccc(C)cc1C[C@H]1C[C@@](O)(C(=O)OC)[C@H]1SC", "enthalpy_above_the_lowest_of_these_kj_per_mol": 14}
{"isomer": "COC(=O)c1ccc(C)cc1C[C@H]1C[C@](O)(C(=O)OC)[C@H]1SC", "enthalpy_above_the_lowest_of_these_kj_per_mol": 14}
{"isomer": "COC(=O)c1ccc(C)cc1C[C@H]1C[C@@](O)(C(=O)OC)[C@@H]1SC", "enthalpy_above_the_lowest_of_these_kj_per_mol": 4}
{"isomer": "COC(=O)c1ccc(C)cc1C[C@H]1C[C@](O)(C(=O)OC)[C@@H]1SC", "enthalpy_above_the_lowest_of_these_kj_per_mol": 0}

C10H14O3 (±2 kJ/mol):

{"isomer": "C=CC/C=C/OCC(=C)OC(C)=O", "enthalpy_above_the_lowest_of_these_kj_per_mol": 130}
{"isomer": "C=CC/C=C/[C@H](OC=C)OC(C)=O", "enthalpy_above_the_lowest_of_these_kj_per_mol": 109}
{"isomer": "COC(=O)[C@H]1CCC=C[C@@H]1[C@@H]1CO1", "enthalpy_above_the_lowest_of_these_kj_per_mol": 69}
{"isomer": "CC(=O)COC(=O)/C=C/C1CCC1", "enthalpy_above_the_lowest_of_these_kj_per_mol": 49}
{"isomer": "OCCOc1cccc(CCO)c1", "enthalpy_above_the_lowest_of_these_kj_per_mol": 0}

C14H21N5OSSi (±1.3 kJ/mol):

{"isomer": "C[Si](C)(C)[C@H]1C[C@H](C#N)[C@@H]2S[C@H](/N=N/c3cocn3)C[C@]21N", "enthalpy_above_the_lowest_of_these_kj_per_mol": 47}
{"isomer": "C[Si](C)(C)[C@H]1C[C@H](C#N)[C@@H]2S[C@H](/N=N/c3cocn3)C[C@@]21N", "enthalpy_above_the_lowest_of_these_kj_per_mol": 16}
{"isomer": "C[Si](C)(C)[C@H]1C[C@H](C#N)[C@@H]2S[C@@H](/N=N/c3cocn3)C[C@@]21N", "enthalpy_above_the_lowest_of_these_kj_per_mol": 0}

C16H19N3O3 (±4 kJ/mol):

{"isomer": "CC(=O)c1cccc(/N=N/[C@H]2OCC[C@]3(C=O)NCC[C@H]23)c1", "enthalpy_above_the_lowest_of_these_kj_per_mol": 264}
{"isomer": "NC(=O)c1cccc(/N=N/[C@]2(C=O)CCC[C@@H]3COC[C@@H]32)c1", "enthalpy_above_the_lowest_of_these_kj_per_mol": 189}
{"isomer": "O=C(Cc1c(CO)cccc1O[C@H]1CCCN1)c1cc[nH]n1", "enthalpy_above_the_lowest_of_these_kj_per_mol": 168}
{"isomer": "CC(C)c1cccc(OC(=O)n2nc3c(n2)[C@H](C)CCO3)c1", "enthalpy_above_the_lowest_of_these_kj_per_mol": 165}
{"isomer": "CO[C@]1(/C=C\\c2cc(C=O)c[nH]2)c2nc(N)oc2CC[C@H]1C", "enthalpy_above_the_lowest_of_these_kj_per_mol": 162}
{"isomer": "O=Cc1cccc(CCCc2[nH]nc3c2O[C@H](O)NCC3)c1", "enthalpy_above_the_lowest_of_these_kj_per_mol": 157}
{"isomer": "COC(=O)N1C[C@H](C(N)=O)[C@H](/C=N/c2ccccc2)[C@@H]2C[C@@H]21", "enthalpy_above_the_lowest_of_these_kj_per_mol": 102}
{"isomer": "CCOc1cccc(NC(=O)Nc2ccccc2CCO)n1", "enthalpy_above_the_lowest_of_these_kj_per_mol": 0}